# Enthalpies of homolysis (calculated, gas phase, 298.15 K, ±1.9 kJ/mol)

## NC1(S)CCCC1

bond: radicals formed, enthalpy of homolysis (kJ/mol)
C-N: amino radical ([NH2]) + S[C]1CCCC1, 339
C-S: N[C]1CCCC1 + sulfanyl radical ([SH]), 287
N-H: [NH]C1(S)CCCC1 + hydrogen atom ([H]), 418
S-H: NC1([S])CCCC1 + hydrogen atom ([H]), 361
C-H: NC1(S)[CH]CCC1 + hydrogen atom ([H]), 404
C-H: NC1(S)C[CH]CC1 + hydrogen atom ([H]), 405

## O=C1CCC(S)CC1F

C-S: O=C1CC[CH]CC1F + sulfanyl radical ([SH]), 312
C-F: O=C1[CH]CC(S)CC1 + fluorine atom ([F]), 431
C-H: O=C1[CH]CC(S)CC1F + hydrogen atom ([H]), 391
C-H: O=C1C[CH]C(S)CC1F + hydrogen atom ([H]), 416
C-H: O=C1CC[C](S)CC1F + hydrogen atom ([H]), 392
S-H: O=C1CCC([S])CC1F + hydrogen atom ([H]), 368
C-H: O=C1CCC(S)[CH]C1F + hydrogen atom ([H]), 421
C-H: O=C1CCC(S)C[C]1F + hydrogen atom ([H]), 372

## C=CCCCCCC=C

C-C: vinyl radical ([CH]=C) + [CH2]CCCCC=C, 419
C-C: allyl radical ([CH2]C=C) + [CH2]CCCC=C, 311
C-C: [CH2]CC=C + [CH2]CCC=C, 373
C-H: [CH]=CCCCCCC=C + hydrogen atom ([H]), 465
C-H: C=[C]CCCCCC=C + hydrogen atom ([H]), 450
C-H: C=C[CH]CCCCC=C + hydrogen atom ([H]), 357
C-H: C=CC[CH]CCCC=C + hydrogen atom ([H]), 415
C-H: C=CCC[CH]CCC=C + hydrogen atom ([H]), 413

## CC(=O)C1CN=NN1

C-C: methyl radical ([CH3]) + O=[C]C1CN=NN1, 357
C-C: acetyl radical (C[C]=O) + [CH]1CN=NN1, 310
C-H: [CH2]C(=O)C1CN=NN1 + hydrogen atom ([H]), 402
C-H: CC(=O)[C]1CN=NN1 + hydrogen atom ([H]), 327
C-H: CC(=O)C1[CH]N=NN1 + hydrogen atom ([H]), 348
N-H: CC(=O)C1CN=N[N]1 + hydrogen atom ([H]), 390

## CSCOC(=O)CBr

C-S: methyl radical ([CH3]) + O=C(CBr)OC[S], 309
C-S: C[S] + [CH2]OC(=O)CBr, 303
C-O: [CH2]SC + [O]C(=O)CBr, 341
C-O: CSC[O] + O=[C]CBr, 397
C-C: CSCO[C]=O + [CH2]Br, 372
C-Br: [CH2]C(=O)OCSC + bromine atom ([Br]), 263
C-H: [CH2]SCOC(=O)CBr + hydrogen atom ([H]), 397
C-H: CS[CH]OC(=O)CBr + hydrogen atom ([H]), 395
C-H: CSCOC(=O)[CH]Br + hydrogen atom ([H]), 389